Vibrations (computed, gas phase, harmonic):

NC(=O)[C@@H]1NCc2ccnc(B(O)O)c2N1, C8H11BN4O3:

Frequencies (harmonic, cm-1): 48, 55, 77, 100, 110, 184, 193, 219, 281, 285, 296, 318, 348, 429, 446, 485, 495, 529, 535, 557, 567, 581, 612, 643, 656, 680, 707, 729, 750, 796, 840, 860, 881, 924, 937, 967, 1013, 1028, 1076, 1097, 1103, 1116, 1118, 1185, 1227, 1242, 1255, 1262, 1298, 1310, 1350, 1363, 1390, 1414, 1436, 1462, 1489, 1493, 1508, 1523, 1603, 1616, 1635, 1778, 2957, 3039, 3094, 3170, 3188, 3481, 3572, 3594, 3733, 3740, 3859
Zero-point energy: 132.9 kcal/mol
Entropy at 298.15 K (vibrations below 60 cm^-1 counted as 60): 492.4 J/(mol K)
Rotational constants (GHz): 0.814, 0.408, 0.275

NC(=O)[C@@H]1O[C@@H](O)[C@H](C(F)F)[C@]1(Cl)C(=O)NC[C@@H](O)C(F)(F)F, C10H12ClF5N2O5:

Frequencies (harmonic, cm-1): 18, 24, 38, 41, 62, 71, 98, 103, 112, 116, 137, 157, 172, 188, 217, 234, 243, 266, 285, 297, 301, 342, 350, 371, 388, 418, 420, 427, 435, 470, 489, 513, 534, 537, 559, 570, 578, 598, 614, 617, 672, 719, 752, 779, 823, 830, 862, 916, 932, 957, 1002, 1042, 1045, 1051, 1064, 1092, 1108, 1120, 1124, 1138, 1149, 1168, 1176, 1183, 1223, 1254, 1267, 1272, 1283, 1300, 1304, 1329, 1341, 1346, 1385, 1399, 1401, 1416, 1427, 1433, 1436, 1460, 1490, 1584, 1622, 1731, 1774, 3066, 3079, 3089, 3093, 3122, 3147, 3157, 3596, 3618, 3730, 3781, 3828
Zero-point energy: 155.7 kcal/mol
Entropy at 298.15 K (vibrations below 60 cm^-1 counted as 60): 657.5 J/(mol K)
Rotational constants (GHz): 0.385, 0.160, 0.138

NC(=O)[C@@H]1O[C@H](O)[C@@H](C(F)F)[C@]1(Cl)C(=O)NC[C@H](O)C(F)(F)F, C10H12ClF5N2O5:

Frequencies (harmonic, cm-1): 26, 32, 46, 52, 66, 84, 97, 109, 130, 143, 161, 164, 172, 197, 204, 236, 263, 280, 300, 307, 317, 338, 362, 403, 416, 424, 446, 458, 486, 499, 509, 518, 557, 568, 576, 589, 603, 627, 700, 712, 714, 745, 757, 770, 802, 852, 874, 892, 936, 949, 961, 996, 1010, 1055, 1092, 1105, 1114, 1126, 1132, 1143, 1155, 1156, 1172, 1185, 1223, 1271, 1282, 1293, 1299, 1316, 1334, 1343, 1349, 1356, 1370, 1385, 1412, 1413, 1420, 1425, 1481, 1493, 1517, 1582, 1615, 1705, 1752, 3074, 3092, 3094, 3111, 3129, 3146, 3157, 3571, 3583, 3630, 3725, 3736
Zero-point energy: 156.6 kcal/mol
Entropy at 298.15 K (vibrations below 60 cm^-1 counted as 60): 643.6 J/(mol K)
Rotational constants (GHz): 0.488, 0.131, 0.125

NC(=O)[C@@H]1OCC[C@@H](OC(F)(F)F)[C@@H]1CCO, C9H14F3NO4:

Frequencies (harmonic, cm-1): 26, 48, 57, 82, 97, 135, 152, 180, 192, 200, 235, 268, 281, 321, 350, 355, 386, 460, 472, 473, 496, 545, 551, 575, 580, 629, 634, 652, 678, 719, 725, 825, 855, 878, 882, 927, 947, 983, 1022, 1033, 1040, 1081, 1104, 1110, 1114, 1120, 1141, 1164, 1184, 1219, 1226, 1253, 1275, 1292, 1312, 1326, 1336, 1344, 1369, 1381, 1393, 1407, 1411, 1421, 1430, 1434, 1447, 1480, 1484, 1513, 1524, 1609, 1750, 3000, 3025, 3030, 3035, 3064, 3078, 3089, 3092, 3097, 3117, 3125, 3599, 3738, 3742
Zero-point energy: 155.0 kcal/mol
Entropy at 298.15 K (vibrations below 60 cm^-1 counted as 60): 532.6 J/(mol K)
Rotational constants (GHz): 0.724, 0.295, 0.265

NC(=O)[C@@H]1OCC[C@@H](OC(F)(F)F)[C@H]1CCO, C9H14F3NO4:

Frequencies (harmonic, cm-1): 24, 40, 43, 65, 103, 112, 140, 169, 188, 208, 226, 271, 309, 331, 352, 416, 433, 446, 452, 479, 502, 515, 533, 548, 587, 590, 616, 637, 666, 719, 721, 829, 864, 870, 908, 940, 964, 974, 1008, 1034, 1059, 1069, 1111, 1117, 1122, 1136, 1150, 1171, 1182, 1211, 1250, 1256, 1264, 1290, 1292, 1318, 1330, 1333, 1366, 1378, 1389, 1394, 1404, 1413, 1422, 1440, 1461, 1481, 1501, 1512, 1530, 1615, 1755, 2982, 3013, 3029, 3051, 3052, 3062, 3076, 3086, 3117, 3121, 3124, 3595, 3731, 3739
Zero-point energy: 154.9 kcal/mol
Entropy at 298.15 K (vibrations below 60 cm^-1 counted as 60): 535.6 J/(mol K)
Rotational constants (GHz): 0.679, 0.322, 0.254

NC(=O)[C@@H]1OCC[C@@H]1NC(=O)c1cc2c(o1)NCCC2, C13H17N3O4:

Frequencies (harmonic, cm-1): 28, 32, 39, 50, 83, 90, 100, 140, 169, 186, 218, 224, 254, 307, 314, 340, 344, 367, 398, 431, 467, 491, 511, 520, 539, 577, 597, 613, 636, 663, 692, 703, 710, 736, 768, 778, 844, 866, 868, 881, 892, 896, 933, 949, 954, 978, 1006, 1008, 1083, 1095, 1100, 1108, 1112, 1124, 1152, 1186, 1194, 1202, 1206, 1213, 1240, 1246, 1283, 1292, 1297, 1308, 1318, 1335, 1343, 1354, 1376, 1385, 1390, 1404, 1415, 1443, 1485, 1498, 1502, 1512, 1522, 1537, 1556, 1595, 1610, 1689, 1712, 1752, 2991, 3029, 3047, 3050, 3050, 3064, 3076, 3081, 3104, 3105, 3109, 3148, 3262, 3550, 3580, 3594, 3737
Zero-point energy: 191.5 kcal/mol
Entropy at 298.15 K (vibrations below 60 cm^-1 counted as 60): 571.3 J/(mol K)
Rotational constants (GHz): 0.812, 0.160, 0.137